**Geometry (calculated, gas phase, Å, at the energy minimum)**

CP(C)CC(C)(C)[C@@H]1[C@@](C)(O)O[C@@]1(F)C(=O)O, C11H20FO4P

Rotational constants (GHz): 0.607, 0.299, 0.274

37
CP(C)CC(C)(C)[C@@H]1[C@@](C)(O)O[C@@]1(F)C(=O)O C11H20FO4P
H -3.01 1.26 2.51
H -0.68 -2.54 0.21
O 0.50 -0.36 -3.03
H 1.66 -0.47 2.21
C -1.41 -1.62 -2.17
P -0.92 1.80 1.33
C -0.26 2.04 3.03
C 1.43 -0.45 -2.01
H -2.93 2.97 2.02
O 2.50 1.67 -2.14
O -1.50 0.70 -2.34
H -2.19 -1.65 -1.41
H 2.53 -0.70 0.70
H 1.07 -2.67 0.03
C 2.63 0.48 -2.23
O 3.79 -0.10 -2.51
H -1.87 -1.66 -3.15
C 0.41 -0.09 -0.95
H 3.66 -1.06 -2.52
H 0.81 1.86 3.05
H -0.75 -2.48 -2.05
C 0.38 -0.65 0.47
H -0.44 3.07 3.34
H 0.36 -2.46 1.63
H -0.94 -0.49 2.18
C -2.71 1.95 1.71
C -0.85 -0.05 1.18
C 1.67 -0.20 1.15
H -1.75 -0.34 0.63
H -1.02 1.53 -2.26
C 0.27 -2.17 0.58
H -3.29 1.73 0.82
C -0.63 -0.34 -2.07
H 1.82 0.88 1.07
H -0.74 1.37 3.75
H 0.48 0.99 -0.86
F 1.93 -1.76 -1.93

CP(C)CC(C)(C)[C@@H]1[C@@](C)(O)O[C@]1(F)C(=O)O, C11H20FO4P

Rotational constants (GHz): 0.584, 0.329, 0.283

37
CP(C)CC(C)(C)[C@@H]1[C@@](C)(O)O[C@]1(F)C(=O)O C11H20FO4P
H -0.44 -1.47 -2.26
H 0.98 -1.82 -1.28
H -2.64 -0.73 2.63
H -2.42 -1.34 0.11
C -0.52 0.95 -3.28
C 1.53 1.25 -0.97
H 3.79 -1.03 -0.89
C 0.09 -0.86 1.10
P -0.41 0.26 2.49
H 1.07 -1.24 3.76
O -1.12 2.70 -1.87
H -2.01 -0.31 4.22
C -0.47 -0.51 -0.30
C -1.75 -0.74 3.26
H 1.18 -0.83 1.06
C -0.23 1.66 -1.99
H 1.88 0.28 3.29
C 2.51 0.19 -1.48
H -1.45 -1.78 3.41
C 0.95 -0.16 3.66
H -0.20 1.54 0.14
H -2.41 -0.19 -1.23
C -0.09 -1.65 -1.25
O 3.21 -0.37 -0.48
H -0.50 1.70 -4.07
H 0.23 0.20 -3.49
C 0.07 0.87 -0.68
O 2.60 -0.14 -2.62
H -0.56 -2.57 -0.90
H 0.73 0.27 4.63
H -0.91 3.20 -1.08
C -1.99 -0.40 -0.25
H -1.51 0.50 -3.26
F 2.14 1.90 0.07
H -0.18 -1.88 1.35
O 1.16 2.13 -1.98
H -2.31 0.40 0.42

CP(C)CC(C)(C)[C@@H]1[C@](C)(O)O[C@]1(F)C(=O)O, C11H20FO4P

Rotational constants (GHz): 0.699, 0.305, 0.276

37
CP(C)CC(C)(C)[C@@H]1[C@](C)(O)O[C@]1(F)C(=O)O C11H20FO4P
O 0.44 2.12 -3.12
C 0.44 2.11 1.43
H 0.43 3.02 0.84
H -0.41 2.13 2.11
H 0.23 -2.85 2.90
C -2.60 -0.88 -1.06
C -0.92 0.99 -0.28
C 0.29 -0.38 1.42
H -3.38 -0.32 -0.54
H 2.52 -3.39 0.68
H -0.69 -0.40 1.90
H -1.73 1.11 0.44
H 2.59 -2.15 1.95
P 0.53 -2.02 0.61
H -1.26 -2.96 1.95
C 1.67 0.83 -0.31
H 2.51 0.68 0.37
H 1.85 1.77 -0.82
C -0.02 2.77 -2.06
H 2.92 -1.72 0.25
F -2.04 3.04 -0.92
H 1.35 2.09 2.02
C -1.44 0.02 -1.39
H -2.27 -1.71 -0.43
H 1.67 0.04 -1.05
H 1.03 -0.28 2.22
C 2.31 -2.34 0.91
C -0.18 -3.09 1.92
O -1.85 1.15 -2.18
C -1.19 2.07 -1.34
H -0.09 1.31 -3.25
H -0.13 -1.37 -1.60
O 0.45 3.79 -1.66
O -0.46 -0.64 -2.14
H 0.03 -4.13 1.69
H -3.00 -1.28 -1.99
C 0.38 0.87 0.52

CP(C)CC(C)(C)[C@H]1[C@@](C)(O)O[C@]1(F)C(=O)O, C11H20FO4P

Rotational constants (GHz): 0.560, 0.368, 0.292

37
CP(C)CC(C)(C)[C@H]1[C@@](C)(O)O[C@]1(F)C(=O)O C11H20FO4P
O 2.72 -1.29 -1.39
H 1.74 0.87 0.35
F 1.41 0.88 -2.22
C -1.67 0.89 1.00
H -2.55 1.12 0.41
C 1.59 -1.39 -1.76
C 2.81 -0.84 2.16
H -1.78 -0.12 1.39
C -0.46 -0.05 -0.92
C 0.64 -0.22 -1.98
H -2.89 -1.25 -3.17
H -0.67 -0.31 3.51
C -0.40 1.04 0.15
O -0.30 -0.41 -3.00
H -1.96 -2.16 -1.97
H 0.56 2.63 -0.97
H -1.20 2.73 -0.96
H -3.22 -1.01 -1.44
H 3.34 -0.95 1.21
C 0.40 -0.47 3.52
H 0.61 -1.31 4.18
C -2.44 -1.20 -2.18
H 3.08 -1.67 2.81
C -1.42 -0.09 -2.13
O -1.98 1.14 -2.44
H -0.55 -1.00 -0.40
H -1.64 1.59 1.84
H 3.12 0.10 2.63
H 0.89 0.43 3.91
H -0.28 3.15 0.49
H -2.53 1.03 -3.21
H 1.59 -3.25 -1.70
O 0.96 -2.56 -1.95
C -0.33 2.47 -0.37
P 1.01 -0.87 1.83
C 0.86 0.78 1.00
H 0.95 1.56 1.76

C=CCC(=S)CCCl, C6H9ClS

Rotational constants (GHz): 1.509, 1.004, 0.705

17
C=CCC(=S)CCCl C6H9ClS
C -0.91 -0.38 -0.92
H -0.84 2.37 -1.18
H 0.54 -1.60 2.58
C 0.84 -0.23 0.94
H 1.00 0.04 3.08
H 0.28 2.42 -2.65
C -0.25 1.83 -1.92
C 0.43 -0.54 2.37
H 0.39 -0.01 -2.67
S 0.40 -2.68 -0.18
H 1.91 -0.43 0.86
Cl -1.29 -0.14 2.66
C -0.20 0.50 -1.92
C 0.10 -1.09 -0.06
H -1.52 -1.12 -1.44
H -1.54 0.24 -0.28
H 0.67 0.83 0.73

C=CC/C=C(\C)C(C)C, C9H16

Rotational constants (GHz): 2.884, 0.837, 0.769

25
C=CC/C=C(\C)C(C)C C9H16
H -0.97 -0.36 -2.62
C 0.10 1.52 -0.69
H 1.96 -1.39 -2.88
H -0.27 2.16 0.10
H -1.15 1.18 3.88
H -0.49 -2.05 -2.73
H -0.65 1.50 -1.48
H 0.46 1.77 1.98
C 0.40 0.13 -0.19
H 1.07 0.51 3.02
C 0.47 -0.19 1.10
H -3.03 -0.07 3.03
H 0.90 -1.85 -0.72
C -1.05 0.63 2.95
C 0.30 0.73 2.27
H -2.03 -0.61 1.56
H 1.00 1.98 -1.11
C 1.76 -0.57 -2.19
H 1.50 0.31 -2.79
H -1.48 -1.50 -1.38
C -0.66 -1.23 -2.04
C 0.62 -0.94 -1.25
H 0.67 -1.23 1.35
H 2.67 -0.35 -1.64
C -2.09 -0.06 2.49